Bond strengths (calculated, isolated molecules, 298.15 K, machine-learned potential, ±0.5 kcal/mol):

**C=CC(C)CC1CC1**

bond  radicals formed          bond dissociation enthalpy (kcal/mol)
C-C   [CH]=C + C[CH]CC1CC1     99.3
C-C   C=C[CH]CC1CC1 + [CH3]    75.1
C-C   C=C[CH]C + [CH2]C1CC1    71.0
C-C   [CH2]C(C)C=C + [CH]1CC1  99.0
C-H   [CH]=CC(C)CC1CC1 + [H]   111.1
C-H   C=[C]C(C)CC1CC1 + [H]    107.8
C-H   C=C[C](C)CC1CC1 + [H]    83.6
C-H   [CH2]C(C=C)CC1CC1 + [H]  102.0
C-H   C=CC(C)[CH]C1CC1 + [H]   98.1
C-H   C=CC(C)C[C]1CC1 + [H]    106.3
C-H   C=CC(C)CC1[CH]C1 + [H]   108.6

**C=CC(C)CCN**

bond  radicals formed        bond dissociation enthalpy (kcal/mol)
C-C   [CH]=C + C[CH]CCN      99.0
C-C   C=C[CH]CCN + [CH3]     75.0
C-C   C=C[CH]C + [CH2]CN     73.9
C-C   [CH2]C(C)C=C + [CH2]N  82.6
C-N   [CH2]CC(C)C=C + [NH2]  85.4
C-H   [CH]=CC(C)CCN + [H]    110.8
C-H   C=[C]C(C)CCN + [H]     107.8
C-H   C=C[C](C)CCN + [H]     82.8
C-H   [CH2]C(C=C)CCN + [H]   102.0
C-H   C=CC(C)[CH]CN + [H]    99.7
C-H   C=CC(C)C[CH]N + [H]    92.3
N-H   C=CC(C)CC[NH] + [H]    99.1

**C=CC(C)COC(C)=O**

bond  radicals formed            bond dissociation enthalpy (kcal/mol)
C-C   [CH]=C + C[CH]COC(C)=O     99.6
C-C   C=C[CH]COC(C)=O + [CH3]    76.3
C-C   C=C[CH]C + [CH2]OC(C)=O    73.9
C-O   [CH2]C(C)C=C + CC([O])=O   89.7
C-O   C=CC(C)C[O] + C[C]=O       99.9
C-C   C=CC(C)CO[C]=O + [CH3]     94.3
C-H   [CH]=CC(C)COC(C)=O + [H]   111.3
C-H   C=[C]C(C)COC(C)=O + [H]    108.3
C-H   C=C[C](C)COC(C)=O + [H]    84.2
C-H   [CH2]C(C=C)COC(C)=O + [H]  102.1
C-H   C=CC(C)[CH]OC(C)=O + [H]   98.4
C-H   [CH2]C(=O)OCC(C)C=C + [H]  98.6

**C=CC(C)CS(C)(=O)=O**

bond  radicals formed               bond dissociation enthalpy (kcal/mol)
C-C   [CH]=C + C[CH]CS(C)(=O)=O     97.0
C-C   C=C[CH]CS(C)(=O)=O + [CH3]    73.6
C-C   C=C[CH]C + [CH2]S(C)(=O)=O    76.8
C-S   [CH2]C(C)C=C + C[S](=O)=O     72.3
C-S   C=CC(C)C[S](=O)=O + [CH3]     71.0
C-H   [CH]=CC(C)CS(C)(=O)=O + [H]   111.3
C-H   C=[C]C(C)CS(C)(=O)=O + [H]    108.2
C-H   C=C[C](C)CS(C)(=O)=O + [H]    81.7
C-H   [CH2]C(C=C)CS(C)(=O)=O + [H]  102.3
C-H   C=CC(C)[CH]S(C)(=O)=O + [H]   101.2
C-H   [CH2]S(=O)(=O)CC(C)C=C + [H]  104.3

**C=CC(C)CSC**

bond  radicals formed       bond dissociation enthalpy (kcal/mol)
C-C   [CH]=C + C[CH]CSC     97.6
C-C   C=C[CH]CSC + [CH3]    73.1
C-C   C=C[CH]C + [CH2]SC    66.0
C-S   [CH2]C(C)C=C + C[S]   73.2
C-S   C=CC(C)C[S] + [CH3]   73.2
C-H   [CH]=CC(C)CSC + [H]   111.0
C-H   C=[C]C(C)CSC + [H]    108.0
C-H   C=C[C](C)CSC + [H]    81.5
C-H   [CH2]C(C=C)CSC + [H]  101.8
C-H   C=CC(C)[CH]SC + [H]   93.1
C-H   [CH2]SCC(C)C=C + [H]  93.2

**C=CC(C)Cc1ccccc1**

bond  radicals formed             bond dissociation enthalpy (kcal/mol)
C-C   [CH]=C + C[CH]Cc1ccccc1     99.5
C-C   C=C[CH]Cc1ccccc1 + [CH3]    75.2
C-C   C=C[CH]C + [CH2]c1ccccc1    61.9
C-C   [CH2]C(C)C=C + [c]1ccccc1   103.3
C-H   [CH]=CC(C)Cc1ccccc1 + [H]   111.0
C-H   C=[C]C(C)Cc1ccccc1 + [H]    107.8
C-H   C=C[C](C)Cc1ccccc1 + [H]    83.1
C-H   [CH2]C(C=C)Cc1ccccc1 + [H]  102.0
C-H   C=CC(C)[CH]c1ccccc1 + [H]   88.9
C-H   C=CC(C)Cc1[c]cccc1 + [H]    112.4
C-H   C=CC(C)Cc1c[c]ccc1 + [H]    112.4
C-H   C=CC(C)Cc1cc[c]cc1 + [H]    112.9

**C=CCC(C)C(C)(C)C**

bond  radicals formed             bond dissociation enthalpy (kcal/mol)
C-C   [CH]=C + [CH2]C(C)C(C)(C)C  99.7
C-C   [CH2]C=C + C[CH]C(C)(C)C    71.7
C-C   C=CC[CH]C(C)(C)C + [CH3]    87.2
C-C   C=CC[CH]C + C[C](C)C        82.8
C-C   C=CCC(C)[C](C)C + [CH3]     85.5
C-H   [CH]=CCC(C)C(C)(C)C + [H]   111.1
C-H   C=[C]CC(C)C(C)(C)C + [H]    107.6
C-H   C=C[CH]C(C)C(C)(C)C + [H]   84.4
C-H   C=CC[C](C)C(C)(C)C + [H]    96.9
C-H   [CH2]C(CC=C)C(C)(C)C + [H]  101.0
C-H   [CH2]C(C)(C)C(C)CC=C + [H]  101.8

**C=CCC(C)C(C)=O**

bond  radicals formed           bond dissociation enthalpy (kcal/mol)
C-C   [CH]=C + [CH2]C(C)C(C)=O  101.3
C-C   [CH2]C=C + C[CH]C(C)=O    65.3
C-C   C=CC[CH]C(C)=O + [CH3]    81.1
C-C   C=CC[CH]C + C[C]=O        82.2
C-C   C=CCC(C)[C]=O + [CH3]     84.1
C-H   [CH]=CCC(C)C(C)=O + [H]   111.0
C-H   C=[C]CC(C)C(C)=O + [H]    107.8
C-H   C=C[CH]C(C)C(C)=O + [H]   85.8
C-H   C=CC[C](C)C(C)=O + [H]    88.4
C-H   [CH2]C(CC=C)C(C)=O + [H]  101.2
C-H   [CH2]C(=O)C(C)CC=C + [H]  96.1